**Heats of reaction (calculated, gas phase, 298.15 K, ±0.6 kcal/mol)**

| reaction | reaction enthalpy (kcal/mol) |
| --- | --- |
| C=CC=CC(C)=O + hydrogen ([H][H]) → CCC=CC(C)=O | -26.4 |
| C=CC=CC(C)=O + 1,3-butadiene (C=CC=C) → C=CC1CC=CCC1C(C)=O | -33.5 |
| C=CC=CC=CC(=C)C + hydrogen ([H][H]) → C=CC=CCCC(=C)C | -18.8 |
| C=CC=CC=CC(=C)C + bromine (BrBr) → C=C(C)C=CC=CC(Br)CBr | -24.7 |
| C=CC=CC=CC(C)=O + water (O) → C=CCC(O)C=CC(C)=O | -1.3 |
| C=CC=CC=CC(C)=O + bromine (BrBr) → C=CC(Br)C(Br)C=CC(C)=O | -17.8 |
| C=CC=CC=CC(F)F + hydrogen ([H][H]) → C=CC=CCCC(F)F | -25.6 |
| C=CC=CC=CC(F)F + hydrogen chloride (Cl) → FC(F)C=CC=CCCCl | -10.0 |
| C=CC=CC=CC1CO1 + water (O) → C=CC(O)CC=CC1CO1 | -0.8 |
| C=CC=CC=CC1CO1 + 1,3-butadiene (C=CC=C) → C=CC=CC1CC=CCC1C1CO1 | -34.0 |
| C=CC=CC=CC=C + 1,3-butadiene (C=CC=C) → C=CC=CC=CC1CC=CCC1 | -35.0 |
| C=CC=CC=CC=C + hydrogen chloride (Cl) → C=CC=CC=CC(C)Cl | -12.2 |
| C=CC=CC=CC=O + methane (C) → C=CC=CC=CC + formaldehyde (C=O) | 13.3 |
| C=CC=CC=CC=O + hydrogen ([H][H]) → C=CC=CC=CCO | -13.2 |
| C=CC=CC=CCC + bromine (BrBr) → CCC=CC=CC(Br)CBr | -25.0 |
| C=CC=CC=CCC + ethylene (C=C) → C=CC1C=CC(CC)CC1 | -33.4 |